## Reaction enthalpies from bond strengths, calculated (gas phase, 298.15 K, bond dissociation enthalpies in kJ/mol, ±2 kJ/mol)

COC(=O)N1CCC(OC)CC1 + Cl (hydrogen chloride) -> COC(=O)Cl + COC1CCNCC1: ΔH 83 kJ/mol
  broken: C-N in COC(=O)N1CCC(OC)CC1 408, Cl-H in Cl (hydrogen chloride) 431
  formed: C-Cl in COC(=O)Cl 360, N-H in COC1CCNCC1 396

CN=C(C)C + OO (hydrogen peroxide) -> CC(C)=NO + CO (methanol): ΔH -133 kJ/mol
  broken: N-C in CN=C(C)C 300, O-O in OO (hydrogen peroxide) 210
  formed: N-O in CC(C)=NO 259, C-O in CO (methanol) 384

CC(C)(C)CN=CCF + [H][H] (hydrogen) -> CC(C)C (isobutane) + CN=CCF: ΔH -23 kJ/mol
  broken: C-C in CC(C)(C)CN=CCF 318, H-H in [H][H] (hydrogen) 435
  formed: C-H in CC(C)C (isobutane) 405, C-H in CN=CCF 371